# Isomers of C14H15ClN2O4, computed (isolated molecules, 298.15 K, machine-learned potential, ±0.013 eV)

isomer,relative enthalpy (eV)
CO[C@H]1OC[C@@H](Cc2c(Cl)ccc(C(N)=O)c2C#N)CO1,0.007
CO[C@H]1OC[C@H](Cc2c(Cl)ccc(C(N)=O)c2C#N)CO1,0.000